**Tautomeric equilibria, calculated (gas phase, 298.15 K, machine-learned potential, ±2 kJ/mol)**

tautomer A,tautomer B,ΔH (A to B) (kJ/mol),ΔG (A to B) (kJ/mol),B at equilibrium (%)
C=C(O)CC1COC(=O)C1,CC(=O)CC1COC(=O)C1,-49,-52,>99
CC(=O)CC1C=C(O)OC1,CC(=O)CC1COC(=O)C1,-99,-97,>99
C=C(O)CC1C=C(O)OC1,CC(=O)CC1COC(=O)C1,-152,-152,>99
CC(O)=CC1COC(=O)C1,CC(=O)CC1COC(=O)C1,-47,-48,>99
CC(O)=CC1COC(=O)C1c1ccc(Cl)cc1,CC(=O)CC1COC(=O)C1c1ccc(Cl)cc1,-44,-46,>99
CC(=O)CC1COC(O)=C1c1ccc(Cl)cc1,CC(=O)CC1COC(=O)C1c1ccc(Cl)cc1,-75,-74,>99
C=C(O)CC1COC(=O)C1c1ccc(Cl)cc1,CC(=O)CC1COC(=O)C1c1ccc(Cl)cc1,-49,-53,>99
C=C(O)CC1COC(O)=C1c1ccc(Cl)cc1,CC(=O)CC1COC(=O)C1c1ccc(Cl)cc1,-127,-130,>99